Computed tautomeric equilibria (isolated molecules, 298.15 K, from a machine-learned potential, ±0.5 kcal/mol)

| tautomer A | tautomer B | ΔH (A to B) (kcal/mol) | ΔG (A to B) (kcal/mol) |
| --- | --- | --- | --- |
| OC=COC(O)=C(O)C(F)(F)F | O=CCOC(=O)C(O)C(F)(F)F | -33.7 | -33.2 |
| O=C(C(O)OC=CO)C(F)(F)F | O=CCOC(=O)C(O)C(F)(F)F | -30.8 | -30.0 |
| O=CCOC(O)C(=O)C(F)(F)F | O=CCOC(=O)C(O)C(F)(F)F | -21.7 | -21.4 |
| O=C(OC=CO)C(O)C(F)(F)F | O=CCOC(=O)C(O)C(F)(F)F | -9.6 | -9.2 |
| O=C(CO)C(=O)OC=CO | O=CCOC(=O)C(O)C=O | -7.2 | -6.7 |
| O=CC(O)C(=O)OC=CO | O=CCOC(=O)C(O)C=O | -6.7 | -6.7 |
| O=C(OC=CO)C(O)=CO | O=CCOC(=O)C(O)C=O | -5.2 | -5.9 |
| O=CC(O)=C(O)OC=CO | O=CCOC(=O)C(O)C=O | -16.8 | -17.2 |
| O=C(OC=CO)C(O)Cl | O=CCOC(=O)C(O)Cl | -6.7 | -6.7 |
| O=C(Cl)C(O)OC=CO | O=CCOC(=O)C(O)Cl | -15.8 | -16.1 |
| OC=COC(O)=C(O)Cl | O=CCOC(=O)C(O)Cl | -34.9 | -34.8 |
| O=CCOC(O)C(=O)Cl | O=CCOC(=O)C(O)Cl | -10.6 | -10.6 |
| O=CCOC(O)C(O)=S | O=CCOC(=O)C(O)S | -9.8 | -11.3 |
| O=CCOC(O)=C(O)S | O=CCOC(=O)C(O)S | -23.8 | -24.3 |
| OC=COC(O)C(O)=S | O=CCOC(=O)C(O)S | -17.3 | -17.6 |
| OC=COC(O)=C(O)S | O=CCOC(=O)C(O)S | -30.4 | -30.7 |
| CC(O)C(=O)COP(=O)(O)O | CC(=O)C(O)COP(=O)(O)O | -4.9 | -4.1 |
| CC(O)C(O)=COP(=O)(O)O | CC(=O)C(O)COP(=O)(O)O | -15.8 | -14.8 |
| C=C(O)C(O)COP(=O)(O)O | CC(=O)C(O)COP(=O)(O)O | -15.6 | -14.5 |
| CC(O)=C(O)COP(=O)(O)O | CC(=O)C(O)COP(=O)(O)O | -12.9 | -11.2 |
| CC(O)=CC(CO)OP(=O)(O)O | CC(=O)CC(CO)OP(=O)(O)O | -10.2 | -10.0 |
| C=C(O)CC(CO)OP(=O)(O)O | CC(=O)CC(CO)OP(=O)(O)O | -13.1 | -12.8 |
| C=C(O)OC(O)COP(=O)(O)O | CC(=O)OC(O)COP(=O)(O)O | -26.8 | -28.2 |
| COC(O)C(O)=COP(=O)(O)O | COC(=O)C(O)COP(=O)(O)O | -25.7 | -24.4 |
| COC(O)C(=O)COP(=O)(O)O | COC(=O)C(O)COP(=O)(O)O | -15.8 | -15.2 |
| COC(O)=C(O)COP(=O)(O)O | COC(=O)C(O)COP(=O)(O)O | -22.8 | -21.9 |